Conformers of O=C(O)CC(=O)OC(=O)CCCl, computed (isolated molecules, atoms numbered as in the SMILES, hydrogens last, ±0.1 kcal/mol)

conformer	shape	relative energy (kcal/mol)
1	O1-C2-O3-H13 1°; O1-C2-C4-C5 14°; C2-C4-C5-O6 132°; C4-C5-O7-C8 -27°; C5-O7-C8-O9 -24°	0.00
2	O1-C2-O3-H13 -1°; O1-C2-C4-C5 -4°; C2-C4-C5-O6 101°; C4-C5-O7-C8 166°; C5-O7-C8-O9 127°	1.01
3	O1-C2-O3-H13 1°; O1-C2-C4-C5 -12°; C2-C4-C5-O6 122°; C4-C5-O7-C8 -15°; C5-O7-C8-O9 -8°	1.80
4	O1-C2-O3-H13 3°; O1-C2-C4-C5 -102°; C2-C4-C5-O6 6°; C4-C5-O7-C8 172°; C5-O7-C8-O9 142°	2.27
5	O1-C2-O3-H13 0°; O1-C2-C4-C5 173°; C2-C4-C5-O6 126°; C4-C5-O7-C8 -14°; C5-O7-C8-O9 -13°	2.30

19
O=C(O)CC(=O)OC(=O)CCCl conformer 1, 0.00 kcal/mol
O 0.27 -1.45 1.06
C -0.11 -2.13 0.14
O -0.84 -3.24 0.32
C 0.12 -1.88 -1.32
C 1.19 -0.86 -1.65
O 2.05 -1.06 -2.45
O 1.20 0.33 -0.96
C 0.07 0.87 -0.42
O -1.04 0.62 -0.81
C 0.42 1.83 0.68
C -0.82 2.47 1.25
Cl -0.36 3.61 2.55
H -0.97 -3.34 1.27
H -0.82 -1.56 -1.75
H 0.42 -2.81 -1.80
H 1.11 2.57 0.27
H 0.97 1.27 1.44
H -1.36 3.04 0.50
H -1.48 1.74 1.69

19
O=C(O)CC(=O)OC(=O)CCCl conformer 2, 1.01 kcal/mol
O -2.27 -0.36 -0.47
C -1.97 -0.88 -1.51
O -2.86 -1.26 -2.44
C -0.56 -1.21 -1.94
C 0.40 -0.70 -0.90
O 0.92 -1.37 -0.05
O 0.60 0.63 -1.03
C 1.23 1.27 0.05
O 2.20 1.93 -0.17
C 0.54 1.14 1.38
C 1.52 0.66 2.43
Cl 0.73 0.65 4.03
H -3.73 -1.04 -2.10
H -0.46 -2.29 -2.03
H -0.37 -0.75 -2.90
H 0.19 2.14 1.64
H -0.33 0.49 1.31
H 1.83 -0.36 2.22
H 2.38 1.31 2.49

19
O=C(O)CC(=O)OC(=O)CCCl conformer 3, 1.80 kcal/mol
O 1.14 -0.02 1.74
C 0.02 -0.09 2.19
O -0.43 0.66 3.20
C -1.04 -1.05 1.72
C -0.66 -1.75 0.44
O -0.59 -2.93 0.32
O -0.35 -0.99 -0.69
C -0.62 0.34 -0.84
O -1.28 1.00 -0.08
C -0.02 0.82 -2.13
C 1.49 0.68 -2.16
Cl 2.25 1.79 -0.99
H 0.31 1.23 3.47
H -1.16 -1.83 2.47
H -1.98 -0.52 1.61
H -0.44 0.21 -2.93
H -0.32 1.85 -2.28
H 1.87 0.94 -3.14
H 1.80 -0.32 -1.90

19
O=C(O)CC(=O)OC(=O)CCCl conformer 4, 2.27 kcal/mol
O 2.69 -1.34 3.02
C 2.18 -0.41 2.45
O 2.87 0.61 1.92
C 0.70 -0.22 2.25
C 0.31 -0.58 0.84
O 1.03 -1.05 0.01
O -1.02 -0.34 0.65
C -1.58 -0.43 -0.63
O -2.67 -0.90 -0.71
C -0.79 0.14 -1.77
C -1.70 0.73 -2.82
Cl -2.49 2.21 -2.21
H 3.81 0.40 2.04
H 0.16 -0.87 2.93
H 0.41 0.81 2.44
H -0.08 0.88 -1.41
H -0.21 -0.68 -2.20
H -1.13 1.01 -3.70
H -2.49 0.04 -3.09